## Tautomers, computed (isolated molecules, 298.15 K, ±2 kJ/mol)

tautomer A,tautomer B,ΔH (A to B) (kJ/mol),ΔG (A to B) (kJ/mol),B at equilibrium (%)
COC(=O)C(N)C(=O)OCF,COC(=O)C(=N)C(O)OCF,66,68,<1
COC(=O)C(N)C(=O)OCF,COC(O)C(=N)C(=O)OCF,87,89,<1
COC(=O)C(N)C(=O)OCF,COC(=O)C(N)=C(O)OCF,44,47,<1
COC(=O)C(N)C(=O)OCF,COC(O)=C(N)C(=O)OCF,45,47,<1
COC(=O)C(N)C(=O)OCNC(C)=O,COC(=O)C(N)=C(O)OCN=C(C)O,101,104,<1
COC(=O)C(N)C(=O)OCNC(C)=O,COC(O)C(=N)C(=O)OCN=C(C)O,145,148,<1
COC(=O)C(N)C(=O)OCNC(C)=O,C=C(O)NCOC(=O)C(=N)C(O)OC,193,195,<1
COC(=O)C(N)C(=O)OCNC(C)=O,COC(=O)C(N)C(=O)OCN=C(C)O,67,65,<1
COC(=O)C(N)C(=O)OCS,COC(=O)C(=N)C(O)OCS,82,82,<1
COC(=O)C(N)C(=O)OCS,COC(=O)C(N)=C(O)OCS,47,50,<1
COC(=O)C(N)C(=O)OCS,COC(O)C(=N)C(=O)OCS,93,91,<1
COC(=O)C(N)C(=O)OCS,COC(O)=C(N)C(=O)OCS,47,49,<1
COC(=O)C(N)C(=O)OCS(C)(=O)=O,COC(O)=C(N)C(=O)OCS(C)(=O)=O,53,51,<1
COC(=O)C(N)C(=O)OCS(C)(=O)=O,COC(O)C(=N)C(=O)OCS(C)(=O)=O,103,102,<1
COC(=O)C(N)C(=O)OCS(C)(=O)=O,COC(=O)C(=N)C(O)OCS(C)(=O)=O,83,82,<1
COC(=O)C(N)C(=O)OCS(C)(=O)=O,COC(=O)C(N)=C(O)OCS(C)(=O)=O,51,53,<1
COC(=O)C(N)C(=O)OC[N+](=O)[O-],COC(=O)C(=N)C(O)OC=[N+]([O-])O,140,139,<1
COC(=O)C(N)C(=O)OC[N+](=O)[O-],COC(=O)C(N)=C(O)OC[N+](=O)[O-],44,47,<1
COC(=O)C(N)C(=O)OC[N+](=O)[O-],COC(O)=C(N)C(=O)OC[N+](=O)[O-],43,46,<1
COC(=O)C(N)C(=O)OC[N+](=O)[O-],COC(O)=C(N)C(=O)OC=[N+]([O-])O,117,118,<1
COC(=O)C(N)C(C)=O,COC(O)C(=N)C(C)=O,84,85,<1
COC(=O)C(N)C(C)=O,C=C(O)C(N)C(=O)OC,41,45,<1
COC(=O)C(N)C(C)=O,C=C(O)C(=N)C(O)OC,118,123,<1
COC(=O)C(N)C(C)=O,COC(O)=C(N)C(C)=O,58,59,<1